Isomers (calculated, gas phase, 298.15 K):

**C11H14ClNO (±3 kJ/mol)**

isomer,relative enthalpy (kJ/mol)
NC(=O)[C@H](Cl)CCCc1ccccc1,0.0
CC(=O)NCC[C@H](Cl)c1ccccc1,10.5
CC(=O)NCCCc1ccc(Cl)cc1,13.3
CC(=O)[C@H](Cl)CCc1ccc(N)cc1,49.3
Nc1ccc(C[C@H](CCl)CC=O)cc1,68.3
NC[C@H](CC=O)Cc1ccc(Cl)cc1,98.2
CN(C)C[C@H](C=O)c1ccc(Cl)cc1,152.1
Nc1ccc([C@H](Cl)CC[C@@H]2CO2)cc1,162.6

**C8H13NO2 (±0.9 kJ/mol)**

isomer,relative enthalpy (kJ/mol)
C[C@H]1CCC(=O)[C@@H](C(N)=O)C1,0.0
C[C@H]1CCC(=O)[C@H](C(N)=O)C1,0.1

**C11H12ClF3O2 (±1.1 kJ/mol)**

isomer,relative enthalpy (kJ/mol)
O[C@H](CCl)[C@H](O)Cc1ccc(C(F)(F)F)cc1,0.0
O[C@@H](CCl)[C@H](O)Cc1ccc(C(F)(F)F)cc1,2.1